Cross cut from potassium bromide, K15Br15, calculated:

Root-mean-square spreads of the atoms along three axes (Å): as cut 4.4 × 4.4 × 3.1, relaxed 3.7 × 3.0 × 2.0

Energy released: 11.5 eV, ±2%


Windmill cut from silicon carbide, C18H48Si18, heated, 1.5 ps at each temperature:

temperature (K): 300, 700, 1100, 1600, 2200
bonds left from before heating: 100%, 100%, 100%, 100%, 100%
pieces: 1, 1, 1, 1, 1
outcome: holds its shape, holds its shape, holds its shape, holds its shape, holds its shape